## Calculated conformers (isolated molecules, atoms numbered as in the SMILES, hydrogens last, machine-learned potential, ±0.004 eV)

### CC#C[C@@H]1C[C@@H]1/C=C\c1ccc(F)cc1

conformer	shape	ΔE (eV)
1	C5-C6-C7-C8 125°; C7-C8-C9-C10 -37°	0.000
2	C5-C6-C7-C8 167°; C7-C8-C9-C10 39°	0.010
3	C5-C6-C7-C8 52°; C7-C8-C9-C10 -149°	0.059
4	C5-C6-C7-C8 51°; C7-C8-C9-C10 33°	0.059
5	C5-C6-C7-C8 50°; C7-C8-C9-C10 33°	0.059

### CC#C[C@@H]1C[C@H]1/C=C/c1ccc(F)cc1

conformer	shape	ΔE (eV)
1	C5-C6-C7-C8 -18°; C7-C8-C9-C10 169°	0.000
2	C5-C6-C7-C8 -16°; C7-C8-C9-C10 2°	0.003
3	C5-C6-C7-C8 96°; C7-C8-C9-C10 20°	0.019

### CC#C[C@@H]1C[C@H]1/C=C\c1ccc(F)cc1

conformer	shape	ΔE (eV)
1	C5-C6-C7-C8 -172°; C7-C8-C9-C10 147°	0.000
2	C5-C6-C7-C8 119°; C7-C8-C9-C10 29°	0.047
3	C5-C6-C7-C8 -47°; C7-C8-C9-C10 -32°	0.080
4	C5-C6-C7-C8 -44°; C7-C8-C9-C10 147°	0.080

### CC#C/C=C/[C@@H]1C[C@H]1C#CC

conformer	shape	ΔE (eV)
1	C4-C5-C6-C7 -19°	0.000
2	C4-C5-C6-C7 94°	0.019

### CC#C/C=C/[C@@H]1C[C@@H]1C(C)=O

conformer	shape	ΔE (eV)
1	C4-C5-C6-C7 -149°; C7-C8-C9-C10 166°	0.000
2	C4-C5-C6-C7 -148°; C7-C8-C9-C10 169°	0.000
3	C4-C5-C6-C7 -3°; C7-C8-C9-C10 176°	0.088
4	C4-C5-C6-C7 -3°; C7-C8-C9-C10 176°	0.088
5	C4-C5-C6-C7 119°; C7-C8-C9-C10 -8°	0.190